Reaction energies, computed (gas phase, 298.15 K, ±0.03 eV):

| reaction | type | ΔH (eV) |
| --- | --- | --- |
| OB(O)C1C=CCC=C1 + Cl (hydrogen chloride) = OB(O)C1C=CCC(Cl)C1 | addition of hydrogen chloride to the C=C bond | -0.593 |
| OB(O)C1C=CCC=C1 + Cl (hydrogen chloride) = OB(O)C1C=CCCC1Cl | addition of hydrogen chloride to the C=C bond | -0.608 |
| CC(C)(C)CC=CC(=O)CC1CC1 + Br (hydrogen bromide) = CC(C)(C)CCC(Br)C(=O)CC1CC1 | addition of hydrogen bromide to the C=C bond | -0.577 |
| CC(C)(C)CC=CC(=O)CC1CC1 + C#N (hydrogen cyanide) = CC(C)(C)CC=CC(O)(C#N)CC1CC1 | addition of hydrogen cyanide to the carbonyl group | -0.382 |
| NS(=O)(=O)C1CCS1 + ClCl (chlorine) = NS(=O)(=O)C1CC(Cl)S1 + Cl (hydrogen chloride) | chlorination of a saturated carbon | -1.273 |
| NS(=O)(=O)C1CCS1 + OO (hydrogen peroxide) = NS(=O)(=O)C1CCS1=O + O (water) | oxidation of the sulfur atom with hydrogen peroxide | -2.239 |
| Cc1ccnc(C(F)(F)F)c1CSc1nc(OC(F)(F)F)co1 + ClCl (chlorine) = FC(F)(F)Oc1coc(SCc2c(CCl)ccnc2C(F)(F)F)n1 + Cl (hydrogen chloride) | chlorination of a saturated carbon | -1.074 |
| Cc1ccnc(C(F)(F)F)c1CSc1nc(OC(F)(F)F)co1 + OO (hydrogen peroxide) = Cc1ccnc(C(F)(F)F)c1CS(=O)c1nc(OC(F)(F)F)co1 + O (water) | oxidation of the sulfur atom with hydrogen peroxide | -1.855 |
| O=C(O)c1cocc1C(=O)O + CN (methylamine) = CNC(=O)c1cocc1C(=O)O + O (water) | condensation of the acid with methylamine | -0.413 |
| O=C(O)c1cocc1C(=O)O = O=C(O)c1ccoc1 + O=C=O (carbon dioxide) | loss of carbon dioxide | -0.238 |
| CC(=O)NCCCB(O)O + C (methane) = CC (ethane) + O=CNCCCB(O)O | exchange of groups with methane | 0.531 |
| CC(=O)NCCCB(O)O + ClCl (chlorine) = O=C(CCl)NCCCB(O)O + Cl (hydrogen chloride) | chlorination of a saturated carbon | -1.154 |
| CP(C)CS(N)(=O)=O + ClCl (chlorine) = CP(CCl)CS(N)(=O)=O + Cl (hydrogen chloride) | chlorination of a saturated carbon | -1.177 |
| CP(C)CS(N)(=O)=O + ClCl (chlorine) = CP(C)C(Cl)S(N)(=O)=O + Cl (hydrogen chloride) | chlorination of a saturated carbon | -1.077 |
| O=C1C=CC(=O)C(B(O)O)=C1 + C#N (hydrogen cyanide) = N#CC1(O)C=CC(=O)C(B(O)O)=C1 | addition of hydrogen cyanide to the carbonyl group | -0.196 |
| O=C1C=CC(=O)C(B(O)O)=C1 + Cl (hydrogen chloride) = O=C1CC(Cl)C(=O)C=C1B(O)O | addition of hydrogen chloride to the C=C bond | -0.327 |